# Tautomers, computed (gas phase, 298.15 K, machine-learned potential, ±1.7 kJ/mol)

tautomer A	tautomer B	ΔH (A to B) (kJ/mol)	ΔG (A to B) (kJ/mol)	B at equilibrium (%)
2-nitroaminofuran (O=[N+]([O-])Nc1ccco1)	O=[N+]([O-])N=C1CC=CO1	26	26	<1
O=[N+]([O-])c1ccc(S)o1	O=[N+]([O-])C1=CCC(=S)O1	32	33	<1
Oc1ccc(C2CO2)o1	O=C1CC=C(C2CO2)O1	-48	-47	>99
Sc1ccc(C2CO2)o1	S=C1CC=C(C2CO2)O1	18	20	<1
2-mercaptofuran (Sc1ccco1)	S=C1CC=CO1	21	22	<1
[N-]=[N+]=Cc1ccc(S)o1	[N-]=[NH+]C=C1C=CC(=S)O1	124	128	<1
[N-]=[N+]=Cc1ccc(S)o1	[N-]=[N+]=CC1=CCC(=S)O1	16	18	<1